Conformers (calculated, gas phase, atoms numbered as in the SMILES, hydrogens last, machine-learned potential, ±0.4 kJ/mol)

COc1c(Cl)ccc(O)c1COc1cnc(F)c(S)c1:

conformer: shape | relative energy (kJ/mol)
1: C1-O2-C3-C4 -82°; C7-C8-O9-H26 -160°; C8-C10-C11-O12 -52°; C10-C11-O12-C13 -70°; C11-O12-C13-C14 172° | 0.0
2: C1-O2-C3-C4 -82°; C7-C8-O9-H26 -161°; C8-C10-C11-O12 -50°; C10-C11-O12-C13 -72°; C11-O12-C13-C14 -6° | 2.3
3: C1-O2-C3-C4 83°; C7-C8-O9-H26 -159°; C8-C10-C11-O12 -51°; C10-C11-O12-C13 180°; C11-O12-C13-C14 3° | 7.9
4: C1-O2-C3-C4 -82°; C7-C8-O9-H26 -159°; C8-C10-C11-O12 -50°; C10-C11-O12-C13 -180°; C11-O12-C13-C14 0° | 9.1
5: C1-O2-C3-C4 82°; C7-C8-O9-H26 158°; C8-C10-C11-O12 51°; C10-C11-O12-C13 179°; C11-O12-C13-C14 -178° | 10.7

CSC(O)(O)CC(C)=O:

1: C1-S2-C3-O4 47°; S2-C3-O4-H13 -162°; S2-C3-O5-H14 -67°; S2-C3-C6-C7 -179°; C3-C6-C7-C8 130°; hydrogen bond O4-H···O9 1.87 Å | 0.0
2: C1-S2-C3-O4 52°; S2-C3-O4-H13 65°; S2-C3-O5-H14 159°; S2-C3-C6-C7 -178°; C3-C6-C7-C8 -124°; hydrogen bond O5-H···O9 1.90 Å | 1.5
3: C1-S2-C3-O4 19°; S2-C3-O4-H13 -82°; S2-C3-O5-H14 -55°; S2-C3-C6-C7 65°; C3-C6-C7-C8 -144°; hydrogen bond O4-H···O9 1.90 Å | 4.8
4: C1-S2-C3-O4 65°; S2-C3-O4-H13 -146°; S2-C3-O5-H14 -81°; S2-C3-C6-C7 67°; C3-C6-C7-C8 -135°; hydrogen bond O5-H···O9 1.86 Å | 5.7
5: C1-S2-C3-O4 -54°; S2-C3-O4-H13 -80°; S2-C3-O5-H14 -146°; S2-C3-C6-C7 68°; C3-C6-C7-C8 -139°; hydrogen bond O4-H···O9 1.85 Å | 5.8

C=CCCC=C=COC(F)(F)F:

1: C1-C2-C3-C4 117°; C2-C3-C4-C5 178°; C3-C4-C5-C6 0°; C6-C7-O8-C9 -160°; C7-O8-C9-F10 -62° | 0.0
2: C1-C2-C3-C4 124°; C2-C3-C4-C5 -70°; C3-C4-C5-C6 -9°; C6-C7-O8-C9 -160°; C7-O8-C9-F10 59° | 0.1
3: C1-C2-C3-C4 -122°; C2-C3-C4-C5 62°; C3-C4-C5-C6 -126°; C6-C7-O8-C9 -4°; C7-O8-C9-F10 -60° | 0.6
4: C1-C2-C3-C4 118°; C2-C3-C4-C5 -178°; C3-C4-C5-C6 -116°; C6-C7-O8-C9 178°; C7-O8-C9-F10 -60° | 2.2
5: C1-C2-C3-C4 120°; C2-C3-C4-C5 66°; C3-C4-C5-C6 -113°; C6-C7-O8-C9 174°; C7-O8-C9-F10 -59° | 2.5